Isomers of C9H19N3 (computed, gas phase, 298.15 K, ±0.2 kcal/mol):

isomer: ΔH relative to the lowest isomer listed (kcal/mol)
- NCN1CCC[C@@H]2CCCN[C@@H]21: 6.7
- NCN1CCC[C@@H]2CCCN[C@H]21: 0.0